**Reaction thermochemistry, calculated (isolated molecules, 298.15 K, ±0.7 kcal/mol)**

| reaction | type | heat of reaction (kcal/mol) |
| --- | --- | --- |
| CSc1noc(Cl)c1[N+](=O)[O-] + water, O = CSc1cc(Cl)on1 + nitric acid, O[N+](=O)[O-] | reverse of the nitration of the aromatic ring with nitric acid | 22.0 |
| ClCSc1cc(Cl)on1 + hydrogen chloride, Cl = CSc1cc(Cl)on1 + chlorine, ClCl | reverse of the chlorination of a saturated carbon | 24.4 |
| CS(=O)c1cc(Cl)on1 + water, O = CSc1cc(Cl)on1 + hydrogen peroxide, OO | reverse of the oxidation of the sulfur atom with hydrogen peroxide | 45.3 |
| CSc1noc(Cl)c1Cl + hydrogen chloride, Cl = CSc1cc(Cl)on1 + chlorine, ClCl | reverse of the chlorination of the aromatic ring | 24.2 |
| COC1CCCCC1C(C)(O)C#N = COC1CCCCC1C(C)=O + hydrogen cyanide, C#N | reverse of the addition of hydrogen cyanide to the carbonyl group | 13.5 |
| COC1CCCCC1C(C)O = COC1CCCCC1C(C)=O + hydrogen, [H][H] | reverse of the hydrogenation of the C=O bond | 13.9 |
| COC1(Cl)CCCCC1C(C)=O + hydrogen chloride, Cl = COC1CCCCC1C(C)=O + chlorine, ClCl | reverse of the chlorination of a saturated carbon | 33.2 |
| COC1CCCCC1C(C)(O)OC = COC1CCCCC1C(C)=O + methanol, CO | reverse of the addition of methanol to the carbonyl group | 10.1 |
| COC1CCC(Cl)CC1C(C)=O + hydrogen chloride, Cl = COC1CCCCC1C(C)=O + chlorine, ClCl | reverse of the chlorination of a saturated carbon | 30.5 |
| COC1CCCCC1C(C)=NO + water, O = COC1CCCCC1C(C)=O + hydroxylamine, NO | reverse of the oxime formation | 9.4 |
| ethane, CC + COC1CCCCC1C=O = COC1CCCCC1C(C)=O + methane, C | reverse of the exchange of groups with methane | -10.7 |
| CN=C(C)C1CCCCC1OC + water, O = COC1CCCCC1C(C)=O + methylamine, CN | reverse of the imine formation with methylamine | -0.7 |
| FC(F)(F)c1ccc2c(Cl)c(Br)cnc2c1 + hydrogen chloride, Cl = FC(F)(F)c1ccc2cc(Br)cnc2c1 + chlorine, ClCl | reverse of the chlorination of the aromatic ring | 27.3 |
| FC(F)(F)c1ccc2cc(Cl)cnc2c1 + hydrogen bromide, Br = FC(F)(F)c1ccc2cc(Br)cnc2c1 + hydrogen chloride, Cl | reverse of the exchange of bromine for chlorine | -1.2 |
| FC(F)(F)c1ccc2cc(Br)cnc2c1Cl + hydrogen chloride, Cl = FC(F)(F)c1ccc2cc(Br)cnc2c1 + chlorine, ClCl | reverse of the chlorination of the aromatic ring | 23.3 |
| O=[N+]([O-])c1cc2cc(Br)cnc2cc1C(F)(F)F + water, O = FC(F)(F)c1ccc2cc(Br)cnc2c1 + nitric acid, O[N+](=O)[O-] | reverse of the nitration of the aromatic ring with nitric acid | 20.9 |
| Cc1ccc2cc(Br)cnc2c1 + fluoroform, FC(F)F = FC(F)(F)c1ccc2cc(Br)cnc2c1 + methane, C | reverse of the exchange of groups with methane | -4.2 |
| O=[N+]([O-])c1c(C(F)(F)F)ccc2cc(Br)cnc12 + water, O = FC(F)(F)c1ccc2cc(Br)cnc2c1 + nitric acid, O[N+](=O)[O-] | reverse of the nitration of the aromatic ring with nitric acid | 18.3 |
| C#CC(C)COCC = C#CC1CC1OCC + hydrogen, [H][H] | reverse of the opening of the three-membered ring with hydrogen | 35.9 |
| C#CC1C(Cl)C1OCC + hydrogen chloride, Cl = C#CC1CC1OCC + chlorine, ClCl | reverse of the chlorination of a saturated carbon | 26.5 |
| C=CC1CC1OCC = C#CC1CC1OCC + hydrogen, [H][H] | reverse of the hydrogenation of the C#C bond to C=C | 39.0 |
| C#CC1CC1OCCCl + hydrogen chloride, Cl = C#CC1CC1OCC + chlorine, ClCl | reverse of the chlorination of a saturated carbon | 27.1 |
| acetylene, C#C + CCOC1CC1C = C#CC1CC1OCC + methane, C | reverse of the exchange of groups with methane | -7.8 |
| C#CCCCOCC = C#CC1CC1OCC + hydrogen, [H][H] | reverse of the opening of the three-membered ring with hydrogen | 35.4 |
| O=[N+]([O-])c1sncc1C=NO + water, O = ON=Cc1cnsc1 + nitric acid, O[N+](=O)[O-] | reverse of the nitration of the aromatic ring with nitric acid | 22.1 |
| ON=Cc1csnc1Cl + hydrogen chloride, Cl = ON=Cc1cnsc1 + chlorine, ClCl | reverse of the chlorination of the aromatic ring | 28.8 |
| ONCc1cnsc1 = ON=Cc1cnsc1 + hydrogen, [H][H] | reverse of the hydrogenation of the C=N bond | 12.0 |
| C=NO + Cc1cnsc1 = ON=Cc1cnsc1 + methane, C | reverse of the exchange of groups with methane | -7.7 |
| ON=Cc1cnsc1Cl + hydrogen chloride, Cl = ON=Cc1cnsc1 + chlorine, ClCl | reverse of the chlorination of the aromatic ring | 24.5 |
| O=[N+]([O-])c1nscc1C=NO + water, O = ON=Cc1cnsc1 + nitric acid, O[N+](=O)[O-] | reverse of the nitration of the aromatic ring with nitric acid | 23.2 |
| CN(CCl)c1cccnc1C(C)(C)C + hydrogen chloride, Cl = CN(C)c1cccnc1C(C)(C)C + chlorine, ClCl | reverse of the chlorination of a saturated carbon | 33.6 |
| CN(C)c1cccnc1C(C)(C)CCl + hydrogen chloride, Cl = CN(C)c1cccnc1C(C)(C)C + chlorine, ClCl | reverse of the chlorination of a saturated carbon | 30.0 |
| ethane, CC + CC(C)c1ncccc1N(C)C = CN(C)c1cccnc1C(C)(C)C + methane, C | reverse of the exchange of groups with methane | -0.7 |
| CN(C)c1cc([N+](=O)[O-])cnc1C(C)(C)C + water, O = CN(C)c1cccnc1C(C)(C)C + nitric acid, O[N+](=O)[O-] | reverse of the nitration of the aromatic ring with nitric acid | 29.4 |
| CN(C)c1ccc(Cl)nc1C(C)(C)C + hydrogen chloride, Cl = CN(C)c1cccnc1C(C)(C)C + chlorine, ClCl | reverse of the chlorination of the aromatic ring | 31.4 |
| CN(C)c1cc(Cl)cnc1C(C)(C)C + hydrogen chloride, Cl = CN(C)c1cccnc1C(C)(C)C + chlorine, ClCl | reverse of the chlorination of the aromatic ring | 29.0 |
| CN(C)c1ccc([N+](=O)[O-])nc1C(C)(C)C + water, O = CN(C)c1cccnc1C(C)(C)C + nitric acid, O[N+](=O)[O-] | reverse of the nitration of the aromatic ring with nitric acid | 30.2 |
| isobutane, CC(C)C + Cc1ncccc1N(C)C = CN(C)c1cccnc1C(C)(C)C + methane, C | reverse of the exchange of groups with methane | 0.2 |